Computed reaction thermochemistry (isolated molecules, 298.15 K, ±0.6 kcal/mol)

reaction: type, ΔH (kcal/mol), ΔG (kcal/mol), log10 K
Nc1nccc(C=O)n1 + methanol (CO) → COC(O)c1ccnc(N)n1: addition of methanol to the carbonyl group, -12.0, 0.9, -0.7